**Conformers (computed, isolated molecules, atoms numbered as in the SMILES, hydrogens last, from a machine-learned potential, ±0.004 eV)**

C=C(C)[C@@H]1C[N@@]1[S@](C)=O

| conformer | shape | ΔE (eV) |
| --- | --- | --- |
| 1 | C1-C2-C4-C5 79°; C5-N6-S7-C8 155° | 0.000 |
| 2 | C1-C2-C4-C5 -36°; C5-N6-S7-C8 155° | 0.029 |

C=C(C)[C@@H]1C[N@]1[S@@](C)=O

| conformer | shape | ΔE (eV) |
| --- | --- | --- |
| 1 | C1-C2-C4-C5 178°; C5-N6-S7-C8 -151° | 0.000 |
| 2 | C1-C2-C4-C5 -26°; C5-N6-S7-C8 97° | 0.022 |
| 3 | C1-C2-C4-C5 -40°; C5-N6-S7-C8 -168° | 0.076 |
| 4 | C1-C2-C4-C5 119°; C5-N6-S7-C8 89° | 0.123 |

C=C(C)[C@@H]1C[N@]1[S@](C)=O

| conformer | shape | ΔE (eV) |
| --- | --- | --- |
| 1 | C1-C2-C4-C5 158°; C5-N6-S7-C8 98° | 0.000 |
| 2 | C1-C2-C4-C5 -28°; C5-N6-S7-C8 103° | 0.021 |
| 3 | C1-C2-C4-C5 178°; C5-N6-S7-C8 -162° | 0.151 |

C=C(C)[C@@H]1C[N@@]1[SiH3]

| conformer | shape | ΔE (eV) |
| --- | --- | --- |
| 1 | C1-C2-C4-C5 78° | 0.000 |
| 2 | C1-C2-C4-C5 -39° | 0.049 |